**Computed acidities (isolated molecules, 298.15 K, from a machine-learned potential, ±0.6 kcal/mol)**

C=CCOC(=O)c1cccc(OC(C)=O)c1:

ion formed	atom	deprotonation enthalpy (kcal/mol)
C=CCOC(=O)c1cccc(OC([CH2-])=O)c1	C	358.1

C=CCOC(=O)c1cccc(S)c1:

ion formed	atom	deprotonation enthalpy (kcal/mol)
C=CCOC(=O)c1cccc([S-])c1	S	334.0

C=Cc1cccc(C(=O)OCC(=O)OC)c1:

ion formed	atom	deprotonation enthalpy (kcal/mol)
C=Cc1cccc(C(=O)O[CH-]C(=O)OC)c1	C	361.5

C=Cc1cccc(C(=O)OCC(C)=O)c1:

ion formed	atom	deprotonation enthalpy (kcal/mol)
C=Cc1cccc(C(=O)O[CH-]C(C)=O)c1	C	355.6
C=Cc1cccc(C(=O)OCC([CH2-])=O)c1	C	359.3

C=Cc1cccc(C(=O)OCC(N)=O)c1:

ion formed	atom	deprotonation enthalpy (kcal/mol)
C=Cc1cccc(C(=O)OCC([NH-])=O)c1	N	351.7
C=Cc1cccc(C(=O)O[CH-]C(N)=O)c1	C	364.7